Distorted molecules, calculated positions (bohr) and forces (hartree/bohr, ±0.00018). Atoms in the order of the SMILES, hydrogens last

Cl[C@@H]1C=CCC1

Energy above the relaxed shape: 0.2696 hartree

atom  x (bohr)  y (bohr)  z (bohr)  Fx (hartree/bohr)  Fy (hartree/bohr)  Fz (hartree/bohr)
Cl1   1.307     -0.894    4.611     0.0011             -0.0120            -0.0062
C2    1.777     -1.127    1.102     -0.0109            -0.0050            0.0239
C3    2.181     1.828     0.543     -0.1630            -0.1070            -0.0941
C4    -0.153    2.224     -1.114    0.1518             0.1163             0.0630
C5    -2.201    0.626     -1.165    0.0027             -0.0815            0.1557
C6    -0.894    -2.255    -0.133    0.4741             0.2962             -0.4291
H7    3.366     -2.603    0.848     -0.0232            0.0324             0.0037
H8    3.906     2.647     0.515     0.0469             0.0315             0.0030
H9    -0.210    4.301     -1.720    -0.0084            -0.0320            -0.0007
H10   -3.171    0.711     -2.729    -0.0549            -0.0081            -0.0846
H11   -3.564    0.893     0.636     0.0234             0.0063             -0.0422
H12   -0.118    -2.907    -2.131    -0.0294            -0.0114            0.0508
H13   -1.934    -2.731    0.753     -0.4101            -0.2259            0.3570

Bond to hydrogen, length, relaxed length, force on H away from its neighbour:
C2–H7 2.184 2.050 -0.0392
C3–H8 1.910 2.039 0.0558
C4–H9 2.164 2.041 -0.0303
C5–H10 1.842 2.058 0.1003
C5–H11 2.274 2.064 -0.0467
C6–H12 2.240 2.060 -0.0522
C6–H13 1.447 2.053 0.5877

CC(C)(C)[C@@H]1COC(=O)[C@H]1CO

Energy above the relaxed shape: 0.2769 hartree

atom  x (bohr)  y (bohr)  z (bohr)  Fx (hartree/bohr)  Fy (hartree/bohr)  Fz (hartree/bohr)
C1    4.302     1.245     1.589     -0.0246            0.1186             -0.0505
C2    2.236     -0.287    1.036     -0.1044            -0.0974            -0.0253
C3    1.277     -1.647    3.628     -0.0436            -0.0659            -0.1677
C4    3.008     -2.280    -0.935    -0.0006            -0.0959            0.1290
C5    -0.047    1.007     -0.204    0.0000             0.0902             -0.0146
C6    -0.931    3.379     1.365     -0.0757            -0.0596            0.0070
O7    -3.689    3.852     0.417     0.0342             0.0102             0.0279
C8    -4.758    1.669     -0.669    0.6854             0.0857             0.2658
O9    -6.464    1.510     -1.381    -0.7006            -0.0478            -0.2702
C10   -2.711    -0.132    -0.976    0.0972             -0.0575            0.0205
C11   -2.645    -1.214    -3.608    0.0479             0.0017             -0.0639
O12   -4.783    -2.558    -4.302    -0.0535            0.0164             0.0124
H13   5.708     0.367     2.303     0.0971             -0.0645            0.0537
H14   3.863     2.826     2.689     -0.0134            0.0184             0.0380
H15   5.074     2.428     0.083     -0.0003            -0.0138            -0.0198
H16   -0.458    -2.882    3.129     0.0271             0.0223             0.0124
H17   2.643     -2.789    4.162     0.0658             -0.0504            0.0378
H18   0.864     -0.221    4.598     -0.0352            0.1067             0.0999
H19   4.748     -3.215    0.041     -0.0241            0.0070             -0.0172
H20   1.722     -3.983    -1.284    0.0098             0.0303             0.0089
H21   3.714     -1.731    -2.526    0.0341             0.0475             -0.0999
H22   0.910     2.087     -1.805    -0.0182            -0.0219            0.0013
H23   -1.054    2.833     3.405     -0.0037            0.0111             -0.0152
H24   0.028     5.068     1.153     0.0181             0.0311             -0.0088
H25   -2.820    -1.681    0.406     -0.0148            -0.0021            -0.0066
H26   -0.925    -2.704    -3.968    -0.0411            0.0429             0.0137
H27   -2.348    0.476     -5.198    -0.0012            -0.0356            0.0430
H28   -6.318    -1.471    -3.874    0.0380             -0.0277            -0.0117

Bond to hydrogen, length, relaxed length, force on H away from its neighbour:
C1–H13 1.805 2.063 0.1283
C1–H14 1.975 2.061 0.0389
C1–H15 2.065 2.062 0.0064
C3–H16 2.187 2.060 -0.0369
C3–H17 1.859 2.059 0.0902
C3–H18 1.773 2.059 0.1486
C4–H19 2.203 2.061 -0.0296
C4–H20 2.162 2.061 -0.0311
C4–H21 1.825 2.061 0.1146
C5–H22 2.155 2.073 -0.0200
C6–H23 2.115 2.058 -0.0173
C6–H24 1.954 2.052 0.0367
C10–H25 2.079 2.065 -0.0020
C11–H26 2.304 2.053 -0.0606
C11–H27 2.339 2.072 -0.0551
O12–H28 1.929 1.824 -0.0484